Distorted molecules: calculated positions (Å) and forces (kcal/mol/Å, ±0.2); atoms in the order of the SMILES, hydrogens last

# N#CCC#CCCF

Energy above the relaxed shape: 19.8 kcal/mol

atom x y z Fx Fy Fz
N1 -1.089 1.507 3.410 144.5 -127.8 -81.2
C2 -0.212 0.731 2.917 -224.6 198.4 125.1
C3 0.729 -0.096 2.407 69.1 -60.6 -37.5
C4 0.585 -0.268 0.961 3.4 -3.4 -4.6
C5 0.483 -0.417 -0.229 -0.2 0.1 -0.1
C6 0.307 -0.558 -1.672 0.1 0.3 0.1
C7 -0.882 0.259 -2.146 0.0 -0.2 0.5
F8 -1.016 0.095 -3.513 -0.1 0.0 -0.4
H9 0.649 -1.058 2.914 3.5 -4.0 -0.7
H10 1.710 0.316 2.645 4.5 -2.7 -1.1
H11 0.148 -1.605 -1.929 0.0 -0.1 0.0
H12 1.203 -0.221 -2.193 -0.2 -0.1 0.2
H13 -0.734 1.318 -1.943 -0.1 0.2 0.0
H14 -1.802 -0.076 -1.671 0.1 0.0 -0.1

# C[Si](C)(C)[C@@H]1C=C(c2ccncc2)C1

Energy above the relaxed shape: 6.7 kcal/mol

atom x y z Fx Fy Fz
C1 1.449 -1.943 0.658 -0.1 0.1 0.4
Si2 0.930 -0.826 2.063 -0.3 -0.5 -0.2
C3 -0.058 -1.807 3.310 0.3 0.5 -0.1
C4 2.429 -0.072 2.883 1.0 0.0 -0.3
C5 -0.142 0.562 1.387 0.1 -0.4 -0.2
C6 -1.262 0.156 0.454 0.4 0.2 0.8
C7 -0.732 0.769 -0.625 -3.5 -2.7 0.7
C8 -1.097 0.878 -2.027 31.4 23.3 -6.2
C9 -2.218 0.232 -2.557 4.8 4.5 -3.7
C10 -2.511 0.381 -3.902 -0.1 -0.7 1.0
N11 -1.778 1.111 -4.752 4.9 1.6 7.6
C12 -0.708 1.723 -4.241 23.9 9.7 26.2
C13 -0.260 1.683 -2.879 -131.3 -78.3 -52.1
C14 0.444 1.329 0.144 -0.1 0.0 0.5
H15 0.583 -2.403 0.181 0.0 0.0 0.0
H16 2.094 -2.744 1.024 0.0 0.1 -0.1
H17 2.000 -1.400 -0.111 0.1 0.0 0.0
H18 -0.393 -1.175 4.134 0.0 0.0 0.2
H19 0.538 -2.617 3.732 0.0 -0.1 0.1
H20 -0.941 -2.252 2.850 -0.4 -0.2 -0.2
H21 2.136 0.597 3.694 0.0 0.1 0.2
H22 3.018 0.508 2.170 -0.3 -0.3 0.4
H23 3.080 -0.840 3.305 -0.4 0.3 -0.3
H24 -0.450 1.226 2.200 0.0 0.3 0.3
H25 -2.154 -0.436 0.609 0.1 0.0 0.0
H26 -2.851 -0.378 -1.927 0.8 0.5 0.5
H27 -3.375 -0.112 -4.328 -0.2 0.0 -0.2
H28 -0.120 2.310 -4.936 -1.5 0.0 -3.2
H29 0.547 2.166 -2.556 70.3 42.0 28.0
H30 0.443 2.413 0.260 -0.1 0.2 -0.1
H31 1.431 1.008 -0.193 0.0 -0.1 0.0

# C=Cc1nccc(C(N)=O)n1

Energy above the relaxed shape: 103.7 kcal/mol

atom x y z Fx Fy Fz
C1 -2.172 -2.287 1.526 27.0 36.2 49.6
C2 -1.202 -1.342 1.518 64.6 -17.3 143.0
C3 -0.636 -0.614 0.491 -78.7 -32.1 -174.3
N4 -1.327 -0.978 -0.711 -16.0 6.0 24.0
C5 -1.043 -0.331 -1.793 101.8 30.5 -17.4
C6 0.162 0.522 -1.948 -76.2 -57.3 248.2
C7 0.659 0.984 -0.588 -52.7 -81.4 -161.6
C8 1.785 1.795 -0.494 197.5 135.7 -26.6
N9 2.571 1.810 0.792 -130.0 -73.7 -89.5
O10 2.300 2.440 -1.538 -66.0 -67.3 104.3
N11 0.265 0.253 0.365 39.4 22.3 160.8
H12 -2.763 -2.430 0.696 -23.1 -11.6 -39.7
H13 -2.488 -2.709 2.485 8.2 -0.3 -11.3
H14 -0.469 -1.104 2.487 -56.5 -22.3 -42.6
H15 -1.451 -0.555 -2.734 -30.4 -14.6 -18.6
H16 0.352 1.052 -2.689 42.1 95.6 -160.4
H17 3.245 2.398 1.103 49.9 55.9 1.7
H18 2.042 1.335 1.494 -0.7 -4.2 10.5